Isomers of C14H18F3NO3S, calculated (gas phase, 298.15 K, from a machine-learned potential, ±0.3 kcal/mol)

| isomer | relative enthalpy (kcal/mol) |
| --- | --- |
| COc1ccccc1S(=O)(=O)N[C@H]1CCCC[C@H]1C(F)(F)F | 1.8 |
| COc1ccccc1S(=O)(=O)N[C@H]1CCCC[C@@H]1C(F)(F)F | 0.0 |